# Conformers (computed, isolated molecules, atoms numbered as in the SMILES, hydrogens last, machine-learned potential, ±0.4 kJ/mol)

## O=C([C@@H]1CCOC1)N1CC[C@H]2CCO[C@@H]2C1

conformer: shape | relative energy (kJ/mol)
- 1: O1-C2-C3-C4 18°; O1-C2-N8-C9 4° | 0.0
- 2: O1-C2-C3-C4 107°; O1-C2-N8-C9 5° | 3.7
- 3: O1-C2-C3-C4 110°; O1-C2-N8-C9 6° | 3.8
- 4: O1-C2-C3-C4 12°; O1-C2-N8-C9 176° | 4.0
- 5: O1-C2-C3-C4 98°; O1-C2-N8-C9 -167° | 4.8

## O=C([C@@H]1CCOC1)N1CC[C@H]2CCO[C@H]2C1

- 1: O1-C2-C3-C4 31°; O1-C2-N8-C9 5° | 0.0
- 2: O1-C2-C3-C4 115°; O1-C2-N8-C9 11° | 3.7
- 3: O1-C2-C3-C4 -106°; O1-C2-N8-C9 1° | 8.3
- 4: O1-C2-C3-C4 14°; O1-C2-N8-C9 172° | 10.3
- 5: O1-C2-C3-C4 99°; O1-C2-N8-C9 7° | 10.6